# Computed enthalpies of homolysis (isolated molecules, 298.15 K, machine-learned potential, ±0.4 kcal/mol)

## C=COCC=CCN

| bond | radicals formed | enthalpy of homolysis (kcal/mol) |
| --- | --- | --- |
| C-H | [CH]=COCC=CCN + hydrogen atom ([H]) | 112.9 |
| C-H | C=COC[C]=CCN + hydrogen atom ([H]) | 110.4 |
| C-H | C=[C]OCC=CCN + hydrogen atom ([H]) | 109.8 |
| C-H | C=COCC=[C]CN + hydrogen atom ([H]) | 109.1 |
| N-H | C=COCC=CC[NH] + hydrogen atom ([H]) | 101.2 |
| C-O | vinyl radical ([CH]=C) + NCC=CC[O] | 101.1 |
| C-C | [CH2]OC=C + [CH]=CCN | 99.4 |
| C-C | [CH]=CCOC=C + [CH2]N | 94.2 |
| C-H | C=CO[CH]C=CCN + hydrogen atom ([H]) | 83.3 |
| C-H | C=COCC=C[CH]N + hydrogen atom ([H]) | 77.4 |
| C-N | [CH2]C=CCOC=C + amino radical ([NH2]) | 71.2 |
| C-O | C=C[O] + [CH2]C=CCN | 50.8 |

## C=COCC=CCOC

| bond | radicals formed | enthalpy of homolysis (kcal/mol) |
| --- | --- | --- |
| C-H | [CH]=COCC=CCOC + hydrogen atom ([H]) | 113.0 |
| C-H | C=COC[C]=CCOC + hydrogen atom ([H]) | 110.4 |
| C-H | C=COCC=[C]COC + hydrogen atom ([H]) | 109.9 |
| C-H | C=[C]OCC=CCOC + hydrogen atom ([H]) | 109.4 |
| C-O | vinyl radical ([CH]=C) + COCC=CC[O] | 100.3 |
| C-C | [CH2]OC=C + [CH]=CCOC | 99.4 |
| C-C | [CH]=CCOC=C + [CH2]OC | 97.7 |
| C-H | [CH2]OCC=CCOC=C + hydrogen atom ([H]) | 96.4 |
| C-O | C=COCC=CC[O] + methyl radical ([CH3]) | 83.2 |
| C-H | C=CO[CH]C=CCOC + hydrogen atom ([H]) | 83.0 |
| C-H | C=COCC=C[CH]OC + hydrogen atom ([H]) | 80.7 |
| C-O | [CH2]C=CCOC=C + methoxy radical (C[O]) | 70.5 |
| C-O | C=C[O] + [CH2]C=CCOC | 50.7 |

## C=COCC=CCc1ccccc1

| bond | radicals formed | enthalpy of homolysis (kcal/mol) |
| --- | --- | --- |
| C-H | C=COCC=CCc1cc[c]cc1 + hydrogen atom ([H]) | 112.8 |
| C-H | [CH]=COCC=CCc1ccccc1 + hydrogen atom ([H]) | 112.8 |
| C-H | C=COCC=CCc1[c]cccc1 + hydrogen atom ([H]) | 112.6 |
| C-H | C=COCC=CCc1c[c]ccc1 + hydrogen atom ([H]) | 112.5 |
| C-H | C=COC[C]=CCc1ccccc1 + hydrogen atom ([H]) | 110.6 |
| C-H | C=[C]OCC=CCc1ccccc1 + hydrogen atom ([H]) | 110.4 |
| C-H | C=COCC=[C]Cc1ccccc1 + hydrogen atom ([H]) | 108.5 |
| C-O | vinyl radical ([CH]=C) + [O]CC=CCc1ccccc1 | 100.6 |
| C-C | [CH2]OC=C + [CH]=CCc1ccccc1 | 99.7 |
| C-C | [CH]=CCOC=C + benzyl radical ([CH2]c1ccccc1) | 89.5 |
| C-C | [CH2]C=CCOC=C + phenyl radical ([c]1ccccc1) | 88.4 |
| C-H | C=CO[CH]C=CCc1ccccc1 + hydrogen atom ([H]) | 83.2 |
| C-H | C=COCC=C[CH]c1ccccc1 + hydrogen atom ([H]) | 81.7 |
| C-O | C=C[O] + [CH2]C=CCc1ccccc1 | 50.9 |

## C=COCC=CCl

| bond | radicals formed | enthalpy of homolysis (kcal/mol) |
| --- | --- | --- |
| C-H | [CH]=COCC=CCl + hydrogen atom ([H]) | 113.2 |
| C-H | C=COC[C]=CCl + hydrogen atom ([H]) | 110.5 |
| C-H | C=[C]OCC=CCl + hydrogen atom ([H]) | 110.4 |
| C-H | C=COCC=[C]Cl + hydrogen atom ([H]) | 109.4 |
| C-O | vinyl radical ([CH]=C) + [O]CC=CCl | 101.1 |
| C-C | [CH2]OC=C + [CH]=CCl | 100.0 |
| C-Cl | [CH]=CCOC=C + chlorine atom ([Cl]) | 95.5 |
| C-H | C=CO[CH]C=CCl + hydrogen atom ([H]) | 82.0 |
| C-O | C=C[O] + [CH2]C=CCl | 48.9 |

## C=COCC=CF

| bond | radicals formed | enthalpy of homolysis (kcal/mol) |
| --- | --- | --- |
| C-F | [CH]=CCOC=C + fluorine atom ([F]) | 124.0 |
| C-H | [CH]=COCC=CF + hydrogen atom ([H]) | 113.5 |
| C-H | C=COC[C]=CF + hydrogen atom ([H]) | 113.4 |
| C-H | C=COCC=[C]F + hydrogen atom ([H]) | 112.9 |
| C-H | C=[C]OCC=CF + hydrogen atom ([H]) | 110.1 |
| C-C | [CH2]OC=C + [CH]=CF | 102.1 |
| C-O | vinyl radical ([CH]=C) + [O]CC=CF | 101.1 |
| C-H | C=CO[CH]C=CF + hydrogen atom ([H]) | 83.6 |
| C-O | C=C[O] + [CH2]C=CF | 49.9 |

## C=COCC=CN

| bond | radicals formed | enthalpy of homolysis (kcal/mol) |
| --- | --- | --- |
| C-H | [CH]=COCC=CN + hydrogen atom ([H]) | 112.7 |
| C-H | C=COC[C]=CN + hydrogen atom ([H]) | 111.9 |
| C-H | C=[C]OCC=CN + hydrogen atom ([H]) | 109.8 |
| C-H | C=COCC=[C]N + hydrogen atom ([H]) | 107.9 |
| C-N | [CH]=CCOC=C + amino radical ([NH2]) | 103.4 |
| C-C | [CH2]OC=C + [CH]=CN | 101.1 |
| C-O | vinyl radical ([CH]=C) + NC=CC[O] | 99.2 |
| N-H | C=COCC=C[NH] + hydrogen atom ([H]) | 89.3 |
| C-H | C=CO[CH]C=CN + hydrogen atom ([H]) | 81.6 |
| C-O | C=C[O] + [CH2]C=CN | 48.7 |